# Computed conformers (gas phase, atoms numbered as in the SMILES, hydrogens last, ±0.4 kJ/mol)

## OC[C@@H]1C[C@H](Br)CCC[C@@H]1Cl

conformer: shape, ΔE (kJ/mol)
- 1: H12-O1-C2-C3 -82°; O1-C2-C3-C4 177°, 0.0
- 2: H12-O1-C2-C3 -84°; O1-C2-C3-C4 176°, 4.7
- 3: H12-O1-C2-C3 169°; O1-C2-C3-C4 -69°, 4.8
- 4: H12-O1-C2-C3 65°; O1-C2-C3-C4 44°, 6.1
- 5: H12-O1-C2-C3 -169°; O1-C2-C3-C4 -176°, 7.4

## CC(=O)NCC(=O)OC(=O)CC(N)=O

- 1: C1-C2-N4-C5 -177°; C2-N4-C5-C6 66°; N4-C5-C6-O7 -151°; C5-C6-O8-C9 62°; C6-O8-C9-O10 9°; hydrogen bond N4-H···O14 2.21 Å, 0.0
- 2: C1-C2-N4-C5 -174°; C2-N4-C5-C6 64°; N4-C5-C6-O7 -153°; C5-C6-O8-C9 61°; C6-O8-C9-O10 10°; hydrogen bond N4-H···O14 2.19 Å, 0.4
- 3: C1-C2-N4-C5 173°; C2-N4-C5-C6 -114°; N4-C5-C6-O7 -145°; C5-C6-O8-C9 -150°; C6-O8-C9-O10 -163°; hydrogen bond N4-H···O14 2.17 Å, 3.9
- 4: C1-C2-N4-C5 -19°; C2-N4-C5-C6 -63°; N4-C5-C6-O7 162°; C5-C6-O8-C9 -51°; C6-O8-C9-O10 -20°; hydrogen bond N13-H···O3 1.98 Å, 5.3
- 5: C1-C2-N4-C5 -175°; C2-N4-C5-C6 141°; N4-C5-C6-O7 160°; C5-C6-O8-C9 -56°; C6-O8-C9-O10 -13°; hydrogen bond N4-H···O14 2.05 Å, 6.6